# Isomers of C11H18N2O, calculated (isolated molecules, 298.15 K, ±3 kJ/mol)

isomer,enthalpy above the lowest of these (kJ/mol)
N#C[C@H]1[C@H](CN)C[C@@]2(O)CCCC[C@H]12,0.0
CC(C)(CCCO)c1ccc(N)nc1,9.8
COc1ccnc([C@H](N)C(C)(C)C)c1,50.8
N#C[C@]12CC[C@H](CO)CC[C@H]1CCN2,68.5
CCc1cnc(CCO)c(N(C)C)c1,74.3
c1n[nH]cc1OCC1CCCCCC1,140.3
c1nnoc1CCCC1CCCCC1,162.4
C#C[C@H]1CNCCC[C@H]1CC/C=N/O,377.0